Computed conformers (isolated molecules, atoms numbered as in the SMILES, hydrogens last, ±0.1 kcal/mol)

**N/C=C/C=C\C=C\C(N)=O**

conformer  shape                                                                                        energy above the lowest (kcal/mol)
1          H11-N1-C2-C3 -154°; C2-C3-C4-C5 -180°; C4-C5-C6-C7 180°; C6-C7-C8-N9 180°; C7-C8-N9-H19 11°  0.00
2          H11-N1-C2-C3 -155°; C2-C3-C4-C5 -180°; C4-C5-C6-C7 -178°; C6-C7-C8-N9 20°; C7-C8-N9-H19 27°  1.85
3          H11-N1-C2-C3 22°; C2-C3-C4-C5 35°; C4-C5-C6-C7 -169°; C6-C7-C8-N9 178°; C7-C8-N9-H19 -173°   3.31
4          H11-N1-C2-C3 20°; C2-C3-C4-C5 -178°; C4-C5-C6-C7 36°; C6-C7-C8-N9 -176°; C7-C8-N9-H19 16°    3.67

**O=C(/C=C\c1ccc(C(F)(F)F)cc1)CS**

conformer  shape                                                                                          energy above the lowest (kcal/mol)
1          O1-C2-C3-C4 -134°; C3-C4-C5-C6 34°; C7-C8-C9-F10 -15°; O1-C2-C15-S16 36°; C2-C15-S16-H25 -39°  0.00
2          O1-C2-C3-C4 7°; C3-C4-C5-C6 34°; C7-C8-C9-F10 93°; O1-C2-C15-S16 103°; C2-C15-S16-H25 -59°     0.90
3          O1-C2-C3-C4 149°; C3-C4-C5-C6 124°; C7-C8-C9-F10 53°; O1-C2-C15-S16 108°; C2-C15-S16-H25 -63°  1.21
4          O1-C2-C3-C4 135°; C3-C4-C5-C6 136°; C7-C8-C9-F10 26°; O1-C2-C15-S16 117°; C2-C15-S16-H25 76°   1.45
5          O1-C2-C3-C4 139°; C3-C4-C5-C6 134°; C7-C8-C9-F10 89°; O1-C2-C15-S16 119°; C2-C15-S16-H25 77°   1.49

**COc1cc(C2CC2)no1**

conformer  shape                                energy above the lowest (kcal/mol)
1          C1-O2-C3-C4 -180°; C4-C5-C6-C7 34°   0.00
2          C1-O2-C3-C4 0°; C4-C5-C6-C7 116°     0.14
3          C1-O2-C3-C4 -180°; C4-C5-C6-C7 121°  0.40

**C[C@@H]([C@@H]1CCCOC1)[C@@H]1O[C@@H]2CN[C@H]2O1**

conformer  shape                                                     energy above the lowest (kcal/mol)
1          C1-C2-C3-C4 -59°; C1-C2-C9-O10 57°; C2 on C3 equatorial   0.00
2          C1-C2-C3-C4 54°; C1-C2-C9-O10 69°; C2 on C3 equatorial    0.02
3          C1-C2-C3-C4 -167°; C1-C2-C9-O10 67°; C2 on C3 equatorial  0.13
4          C1-C2-C3-C4 42°; C1-C2-C9-O10 -64°; C2 on C3 equatorial   0.22
5          C1-C2-C3-C4 -34°; C1-C2-C9-O10 -64°; C2 on C3 equatorial  0.48

**C[C@@H]([C@@H]1CCCOC1)[C@H]1O[C@H]2CN[C@H]2O1**

conformer  shape                                                      energy above the lowest (kcal/mol)
1          C1-C2-C3-C4 62°; C1-C2-C9-O10 65°; C2 on C3 equatorial     0.00
2          C1-C2-C3-C4 -58°; C1-C2-C9-O10 -64°; C2 on C3 equatorial   0.63
3          C1-C2-C3-C4 -153°; C1-C2-C9-O10 62°; C2 on C3 equatorial   0.86
4          C1-C2-C3-C4 43°; C1-C2-C9-O10 175°; C2 on C3 equatorial    0.87
5          C1-C2-C3-C4 -166°; C1-C2-C9-O10 -54°; C2 on C3 equatorial  1.08

**NCc1nc(S[C@@]23CC[C@@H]2CC[C@@H]2C[C@@H](S(N)(=O)=O)C[C@@H]2C3)no1**

conformer  shape                                                                                           energy above the lowest (kcal/mol)
1          H25-N1-C2-C3 55°; N1-C2-C3-N4 -6°; N4-C5-S6-C7 178°; C5-S6-C7-C8 69°; C14-C15-S16-N17 -59°      0.00
2          H25-N1-C2-C3 60°; N1-C2-C3-N4 121°; N4-C5-S6-C7 -179°; C5-S6-C7-C8 67°; C14-C15-S16-N17 57°     0.18
3          H25-N1-C2-C3 -178°; N1-C2-C3-N4 129°; N4-C5-S6-C7 -179°; C5-S6-C7-C8 67°; C14-C15-S16-N17 57°   1.33
4          H25-N1-C2-C3 58°; N1-C2-C3-N4 -67°; N4-C5-S6-C7 -119°; C5-S6-C7-C8 -166°; C14-C15-S16-N17 -65°  1.83